**Effects of one substituent, computed (gas phase, 298.15 K)**

**Addition of water to the C≡N bond with O (±0.4 kcal/mol)**

substituent     molecule                        product                            reaction enthalpy (kcal/mol)
fluoro          N#CC(O)CF                       NC(=O)C(O)CF                       -25.2
phenoxy         N#CC(O)COc1ccccc1               NC(=O)C(O)COc1ccccc1               -24.9
chloro          N#CC(O)CCl                      NC(=O)C(O)CCl                      -24.6
carboxy         N#CC(O)CC(=O)O                  NC(=O)C(O)CC(=O)O                  -24.5
ethynyl         C#CCC(O)C#N                     C#CCC(O)C(N)=O                     -24.3
dimethylamino   CN(C)CC(O)C#N                   CN(C)CC(O)C(N)=O                   -24.2
4-nitrophenyl   N#CC(O)Cc1ccc([N+](=O)[O-])cc1  NC(=O)C(O)Cc1ccc([N+](=O)[O-])cc1  -23.5
4-fluorophenyl  N#CC(O)Cc1ccc(F)cc1             NC(=O)C(O)Cc1ccc(F)cc1             -22.5
mercapto        N#CC(O)CS                       NC(=O)C(O)CS                       -22.5
propargyl       C#CCCC(O)C#N                    C#CCCC(O)C(N)=O                    -22.4
isopropyl       CC(C)CC(O)C#N                   CC(C)CC(O)C(N)=O                   -22.3
cyclopropyl     N#CC(O)CC1CC1                   NC(=O)C(O)CC1CC1                   -21.9

**Hydrogenation of the C=C bond with [H][H] (±0.9 kcal/mol)**

substituent     molecule                         product                         reaction enthalpy (kcal/mol)
ethyl           C=CC(OC(=O)CCC)C1CCC1            CCCC(=O)OC(CC)C1CCC1            -31.8
4-methylphenyl  C=CC(OC(=O)Cc1ccc(C)cc1)C1CCC1   CCC(OC(=O)Cc1ccc(C)cc1)C1CCC1   -31.8
H               C=CC(OC(C)=O)C1CCC1              CCC(OC(C)=O)C1CCC1              -31.6
phenoxy         C=CC(OC(=O)COc1ccccc1)C1CCC1     CCC(OC(=O)COc1ccccc1)C1CCC1     -31.5
nitro           C=CC(OC(=O)C[N+](=O)[O-])C1CCC1  CCC(OC(=O)C[N+](=O)[O-])C1CCC1  -31.4
cyanomethyl     C=CC(OC(=O)CCC#N)C1CCC1          CCC(OC(=O)CCC#N)C1CCC1          -31.4
benzyl          C=CC(OC(=O)CCc1ccccc1)C1CCC1     CCC(OC(=O)CCc1ccccc1)C1CCC1     -31.3
acetyl          C=CC(OC(=O)CC(C)=O)C1CCC1        CCC(OC(=O)CC(C)=O)C1CCC1        -31.1

**Hydrogenation of the C=O bond with [H][H] (±0.6 kcal/mol)**

substituent                molecule                         product                         reaction enthalpy (kcal/mol)
carbamoyl                  NC(=O)CCC(=O)C(N)=O              NC(=O)CCC(O)C(N)=O              -19.2
silyl                      NC(=O)CCC(=O)[SiH3]              NC(=O)CCC(O)[SiH3]              -17.5
H                          NC(=O)CCC=O                      NC(=O)CCCO                      -17.1
aminomethyl                NCC(=O)CCC(N)=O                  NCC(O)CCC(N)=O                  -14.0
4-(trifluoromethyl)phenyl  NC(=O)CCC(=O)c1ccc(C(F)(F)F)cc1  NC(=O)CCC(O)c1ccc(C(F)(F)F)cc1  -13.8
methyl                     CC(=O)CCC(N)=O                   CC(O)CCC(N)=O                   -13.7
cyclopropyl                NC(=O)CCC(=O)C1CC1               NC(=O)CCC(O)C1CC1               -10.8